Conformers (calculated, isolated molecules, atoms numbered as in the SMILES, hydrogens last, machine-learned potential, ±0.1 kcal/mol)

C=C(C)/C(=C/C#CC)C1CC1:

| conformer | shape | relative energy (kcal/mol) |
| --- | --- | --- |
| 1 | C1-C2-C4-C5 -174°; C2-C4-C9-C10 65° | 0.00 |
| 2 | C1-C2-C4-C5 -46°; C2-C4-C9-C10 -51° | 1.84 |
| 3 | C1-C2-C4-C5 -53°; C2-C4-C9-C10 139° | 3.03 |

C=C(C)/C(=C\C(C)C)C1CC1:

| conformer | shape | relative energy (kcal/mol) |
| --- | --- | --- |
| 1 | C1-C2-C4-C5 -58°; C4-C5-C6-C7 -124°; C2-C4-C9-C10 163° | 0.00 |
| 2 | C1-C2-C4-C5 -54°; C4-C5-C6-C7 -125°; C2-C4-C9-C10 -141° | 0.22 |
| 3 | C1-C2-C4-C5 78°; C4-C5-C6-C7 -87°; C2-C4-C9-C10 -160° | 3.61 |
| 4 | C1-C2-C4-C5 -95°; C4-C5-C6-C7 21°; C2-C4-C9-C10 85° | 4.53 |

C=C(C)/C(=C/CC#N)C1CC1:

| conformer | shape | relative energy (kcal/mol) |
| --- | --- | --- |
| 1 | C1-C2-C4-C5 -49°; C4-C5-C6-C7 -114°; C2-C4-C9-C10 -50° | 0.00 |
| 2 | C1-C2-C4-C5 52°; C4-C5-C6-C7 -112°; C2-C4-C9-C10 113° | 0.37 |
| 3 | C1-C2-C4-C5 52°; C4-C5-C6-C7 -66°; C2-C4-C9-C10 112° | 0.43 |
| 4 | C1-C2-C4-C5 53°; C4-C5-C6-C7 -84°; C2-C4-C9-C10 109° | 0.45 |

C=C(C)/C(=C/CO)C1CC1:

| conformer | shape | relative energy (kcal/mol) |
| --- | --- | --- |
| 1 | C1-C2-C4-C5 175°; C4-C5-C6-O7 139°; C5-C6-O7-H19 -61°; C2-C4-C8-C9 -66° | 0.00 |
| 2 | C1-C2-C4-C5 173°; C4-C5-C6-O7 46°; C5-C6-O7-H19 -60°; C2-C4-C8-C9 -136° | 0.86 |
| 3 | C1-C2-C4-C5 -50°; C4-C5-C6-O7 -122°; C5-C6-O7-H19 55°; C2-C4-C8-C9 -118° | 1.42 |
| 4 | C1-C2-C4-C5 -50°; C4-C5-C6-O7 -127°; C5-C6-O7-H19 -171°; C2-C4-C8-C9 -119° | 2.20 |
| 5 | C1-C2-C4-C5 -48°; C4-C5-C6-O7 146°; C5-C6-O7-H19 178°; C2-C4-C8-C9 -121° | 2.41 |

C=C(C)/C(=C\CO)C1CC1:

| conformer | shape | relative energy (kcal/mol) |
| --- | --- | --- |
| 1 | C1-C2-C4-C5 64°; C4-C5-C6-O7 -113°; C5-C6-O7-H19 56°; C2-C4-C8-C9 -94° | 0.00 |
| 2 | C1-C2-C4-C5 63°; C4-C5-C6-O7 -111°; C5-C6-O7-H19 56°; C2-C4-C8-C9 147° | 0.45 |
| 3 | C1-C2-C4-C5 -51°; C4-C5-C6-O7 -131°; C5-C6-O7-H19 -65°; C2-C4-C8-C9 91° | 0.65 |
| 4 | C1-C2-C4-C5 -46°; C4-C5-C6-O7 -144°; C5-C6-O7-H19 -178°; C2-C4-C8-C9 -143° | 0.77 |

C=C(C)/C(=C\NC(C)=O)C1CC1:

| conformer | shape | relative energy (kcal/mol) |
| --- | --- | --- |
| 1 | C1-C2-C4-C5 53°; C4-C5-N6-C7 176°; C5-N6-C7-C8 -176°; C2-C4-C10-C11 -89° | 0.00 |
| 2 | C1-C2-C4-C5 53°; C4-C5-N6-C7 177°; C5-N6-C7-C8 180°; C2-C4-C10-C11 -89° | 0.01 |
| 3 | C1-C2-C4-C5 -49°; C4-C5-N6-C7 -179°; C5-N6-C7-C8 176°; C2-C4-C10-C11 -72° | 0.09 |
| 4 | C1-C2-C4-C5 50°; C4-C5-N6-C7 179°; C5-N6-C7-C8 3°; C2-C4-C10-C11 142° | 1.77 |